Calculated positions (nm) and forces (kJ/mol/nm, ±9), distorted molecules. Atoms in the order of the SMILES, hydrogens last

# N#C[C@](N)(CC1CCC1)C(N)=O

Energy above the relaxed shape: 760.0 kJ/mol

atom  x (nm)   y (nm)   z (nm)   Fx (kJ/mol/nm)  Fy (kJ/mol/nm)  Fz (kJ/mol/nm)
N1    -0.2569  0.0964   -0.2039  -3509           -1117           -4789
C2    -0.1926  0.1239   -0.1176  4643            528             6643
C3    -0.0875  0.1487   0.0019   -1896           -6637           -3417
N4    -0.0662  0.2786   0.0112   8908            1823            -2686
C5    0.0383   0.0570   -0.0388  -1883           4638            -5870
C6    0.0301   -0.0851  -0.0810  8003            2989            6920
C7    0.1690   -0.1491  -0.1213  -7326           -3129           -4855
C8    0.1317   -0.2571  -0.0240  60              -4965           -3928
C9    0.0405   -0.1695  0.0498   -1360           -1863           1783
C10   -0.1339  0.0889   0.1291   -10050          -12521          -11099
N11   -0.0829  0.1278   0.2246   7485            8007            9269
O12   -0.2101  -0.0329  0.1265   2989            6032            -50
H13   -0.0080  0.3069   -0.0811  -2061           -43             2855
H14   -0.1472  0.3164   0.0253   -5203           3769            403
H15   0.0696   0.1358   -0.1429  -574            -2241           2069
H16   0.1199   0.0799   0.0148   2544            539             2583
H17   -0.0504  -0.1012  -0.1217  -7521           -2206           -5003
H18   0.1763   -0.1675  -0.2355  -117            -198            1793
H19   0.2483   -0.1051  -0.0977  5970            4275            2248
H20   0.2109   -0.3139  0.0119   1650            -308            1758
H21   0.0926   -0.3551  -0.0907  -318            2579            1533
H22   -0.0469  -0.2189  0.1039   772             930             -1147
H23   0.1022   -0.1297  0.1313   -272            802             -286
H24   -0.1133  0.1103   0.3146   -270            -707            1850
H25   -0.0256  0.2144   0.1991   -664            -978            1424

Bond to hydrogen, length, relaxed length, force on H away from its neighbour:
N4–H13 0.1127 0.1012 -3413
N4–H14 0.0905 0.1013 6294
C5–H15 0.1343 0.1095 -3053
C5–H16 0.1003 0.1092 3574
C6–H17 0.0916 0.1092 9217
C7–H18 0.1159 0.1089 -1743
C7–H19 0.0937 0.1092 7625
C8–H20 0.1039 0.1088 2034
C8–H21 0.1248 0.1089 -2744
C9–H22 0.1140 0.1085 -1539
C9–H23 0.1097 0.1092 -74
N11–H24 0.0966 0.1003 1937
N11–H25 0.1069 0.1003 -1488

# C=C[C@](O)(C#N)C[S@](C)=O

Energy above the relaxed shape: 979.0 kJ/mol

atom  x (nm)   y (nm)   z (nm)   Fx (kJ/mol/nm)  Fy (kJ/mol/nm)  Fz (kJ/mol/nm)
C1    0.2113   0.1948   -0.0920  2874            2365            -6639
C2    0.1566   0.1306   0.0058   5824            2182            -1864
C3    0.0283   0.1148   0.0181   -8107           -4865           6067
O4    -0.0585  0.1426   -0.0714  5947            4924            -4495
C5    -0.0266  0.1505   0.1564   1569            -724            -1913
N6    -0.0515  0.1743   0.2657   -606            300             1353
C7    0.0229   -0.0835  0.0174   -12660          3584            140
S8    -0.1625  -0.1191  0.0610   6898            -3732           4985
C9    -0.1327  -0.2981  0.0178   -6565           7909            -7718
O10   -0.2249  -0.0447  -0.0354  -4853           3518            -5761
H11   0.3374   0.2164   -0.1232  -3917           -885            1589
H12   0.1443   0.2202   -0.1805  1024            121             1111
H13   0.2349   0.1131   0.0651   1550            -1625           3741
H14   -0.1412  0.1184   -0.0753  -6261           -2637           760
H15   0.0305   -0.0713  -0.0697  1818            318             -11892
H16   0.0676   -0.0936  0.0882   10054           -2942           13134
H17   -0.2248  -0.3252  0.0153   -5460           -3054           1183
H18   -0.0662  -0.3258  0.0665   9745            -4937           8042
H19   -0.1137  -0.3003  -0.0844  1128            178             -1823

Bond to hydrogen, length, relaxed length, force on H away from its neighbour:
C1–H11 0.1317 0.1079 -4272
C1–H12 0.1139 0.1079 -1439
C2–H13 0.0998 0.1082 3725
O4–H14 0.0863 0.0973 6708
C7–H15 0.0883 0.1089 11934
C7–H16 0.0843 0.1091 16707
C9–H17 0.0960 0.1087 6067
C9–H18 0.0870 0.1089 13529
C9–H19 0.1040 0.1088 1994